# Enthalpies of isomers (calculated, isolated molecules, 298.15 K)

## C13H9N3O (±0.03 eV)

isomer: relative enthalpy (eV)
- c1cc2ccc(Oc3ccnnc3)cc2cn1: 1.415
- c1ccc(Oc2ccc3ccnnc3n2)cc1: 1.165
- c1cncc(Oc2cncc3cccnc23)c1: 0.698
- c1cncc(Oc2ccnc3cnccc23)c1: 0.559
- O=C(c1cccc2ccccc12)n1cncn1: 0.000

## C17H29NO3 (±0.013 eV)

- CCO[C@@H]1C[C@]2(O)CO[C@H]2C[C@@H]1/C=C\[C@@H]1CCCNCC1: 0.644
- CCO[C@@H]1C[C@]2(O)CO[C@@H]2C[C@H]1/C=C\[C@@H]1CCCNCC1: 0.120
- CCO[C@@H]1C[C@@]2(O)CO[C@H]2C[C@H]1/C=C/[C@H]1CCCNCC1: 0.002
- CCO[C@@H]1C[C@@]2(O)CO[C@H]2C[C@@H]1/C=C\[C@H]1CCCNCC1: 0.000

## C10H9NO (±0.02 eV)

- c1ccc(Cc2cocn2)cc1: 0.353
- c1ccc(Cc2ncco2)cc1: 0.304
- OCc1cncc2ccccc12: 0.006
- Cc1coc(-c2ccccc2)n1: 0.002
- Cc1nc(-c2ccccc2)co1: 0.000

## C10H13N7O5 (±0.014 eV)

- CO[C@@H](Oc1nocc1/C=N\O)c1ncc(NO)c(NN)n1: 0.064
- CO[C@@H](Oc1nocc1/C=N/O)c1ncc(NO)c(NN)n1: 0.000

## C15H20N2O2 (±0.013 eV)

- O/N=C/c1ncccc1[C@@H](O)[C@]12CCCCC[C@@H]1C2: 0.806
- O/N=C/c1ncccc1[C@@H](O)[C@@]12CCCCC[C@H]1C2: 0.648
- O/N=C/c1ncccc1[C@@H](O)[C@@]12CCCCC[C@@H]1C2: 0.060
- O/N=C/c1ncccc1[C@@H](O)[C@]12CCCCC[C@H]1C2: 0.000

## C7H12N2O (±0.009 eV)

- N#C[C@@H]1CCC[C@H](CN)O1: 0.032
- N#C[C@@H]1CCC[C@@H](CN)O1: 0.000

## C7H12O (±0.008 eV)

- C/C=C\[C@@H](C=O)CC: 0.054
- C/C=C/[C@@H](C=O)CC: 0.000

## C12H12O4 (±0.011 eV)

- COc1ccc(C(=O)/C=C/[C@@H](O)C=O)cc1: 0.024
- COc1ccc(C(=O)/C=C\[C@@H](O)C=O)cc1: 0.000